Calculated bond strengths of CCCC(C=O)Oc1ccccc1 (gas phase, 298.15 K, from a machine-learned potential, ±2 kJ/mol)

bond: radicals formed | bond dissociation enthalpy (kJ/mol)
- C-H: CCCC(C=O)Oc1cc[c]cc1 + hydrogen atom, [H] | 476
- C-H: CCCC(C=O)Oc1c[c]ccc1 + hydrogen atom, [H] | 471
- C-H: CCCC(C=O)Oc1[c]cccc1 + hydrogen atom, [H] | 470
- C-O: CCCC([O])C=O + phenyl radical, [c]1ccccc1 | 427
- C-H: [CH2]CCC(C=O)Oc1ccccc1 + hydrogen atom, [H] | 425
- C-H: CC[CH]C(C=O)Oc1ccccc1 + hydrogen atom, [H] | 415
- C-H: C[CH]CC(C=O)Oc1ccccc1 + hydrogen atom, [H] | 415
- C-C: methyl radical, [CH3] + [CH2]CC(C=O)Oc1ccccc1 | 377
- C-H: CCCC([C]=O)Oc1ccccc1 + hydrogen atom, [H] | 376
- C-C: ethyl radical, [CH2]C + [CH2]C(C=O)Oc1ccccc1 | 376
- C-H: CCC[C](C=O)Oc1ccccc1 + hydrogen atom, [H] | 351
- C-C: CCC[CH]Oc1ccccc1 + formyl radical, [CH]=O | 331
- C-C: [CH2]CC + O=C[CH]Oc1ccccc1 | 321
- C-O: CCC[CH]C=O + phenoxy radical, [O]c1ccccc1 | 240